**Bond lengths and angles, computed (gas phase, atoms numbered as in the SMILES, hydrogens last)**

C1CC[C@H]2CC[C@H]3CCCC[C@@H]3C[C@@H]2CC1

bond: length (Å)
C1-C2: 1.522
C2-C3: 1.529
C3-C4: 1.533
C4-C5: 1.532
C5-C6: 1.527
C6-C7: 1.532
C7-C8: 1.532
C8-C9: 1.521
C9-C10: 1.521
C10-C11: 1.521
C11-C12: 1.531
C12-C13: 1.531
C13-C14: 1.534
C14-C15: 1.533
C15-C16: 1.531
C16-C1: 1.524
C14-C4: 1.545
C12-C7: 1.537

angle: value (degrees)
C2-C1-C16: 114.8
C1-C2-C3: 115.7
C2-C3-C4: 115.2
C3-C4-C5: 108.3
C3-C4-C14: 116.3
C5-C4-C14: 111.3
C4-C5-C6: 116.7
C5-C6-C7: 116.4
C6-C7-C8: 108.6
C6-C7-C12: 111.9
C8-C7-C12: 110.2
C7-C8-C9: 113.6
C8-C9-C10: 110.3
C9-C10-C11: 109.9

C1CC[C@H]2CC[C@@H]3CCCC[C@H]3C[C@H]2CC1

bond: length (Å)
C1-C2: 1.529
C2-C3: 1.529
C3-C4: 1.533
C4-C5: 1.536
C5-C6: 1.530
C6-C7: 1.530
C7-C8: 1.529
C8-C9: 1.524
C9-C10: 1.523
C10-C11: 1.524
C11-C12: 1.529
C12-C13: 1.529
C13-C14: 1.538
C14-C15: 1.536
C15-C16: 1.531
C16-C1: 1.529
C14-C4: 1.537
C12-C7: 1.532

angle: value (degrees)
C2-C1-C16: 114.5
C1-C2-C3: 114.8
C2-C3-C4: 114.8
C3-C4-C5: 107.9
C3-C4-C14: 115.6
C5-C4-C14: 112.9
C4-C5-C6: 117.6
C5-C6-C7: 113.9
C6-C7-C8: 110.9
C6-C7-C12: 114.5
C8-C7-C12: 110.0
C7-C8-C9: 112.0
C8-C9-C10: 110.8
C9-C10-C11: 110.8

C1CC[C@H]2CC[C@H]3CCCN[C@@]23CC1

bond: length (Å)
C1-C2: 1.529
C2-C3: 1.528
C3-C4: 1.518
C4-C5: 1.534
C5-C6: 1.543
C6-C7: 1.543
C7-C8: 1.526
C8-C9: 1.525
C9-C10: 1.524
C10-N11: 1.461
N11-C12: 1.470
C12-C13: 1.530
C13-C14: 1.531
C14-C1: 1.534
C12-C4: 1.538
C12-C7: 1.547

angle: value (degrees)
C2-C1-C14: 116.7
C1-C2-C3: 113.4
C2-C3-C4: 114.7
C3-C4-C5: 114.4
C3-C4-C12: 117.6
C5-C4-C12: 104.1
C4-C5-C6: 105.3
C5-C6-C7: 106.0
C6-C7-C8: 114.3
C6-C7-C12: 104.6
C8-C7-C12: 113.6
C7-C8-C9: 111.9
C8-C9-C10: 110.0
C9-C10-N11: 113.5

C1CC[C@H]2CC[C@@H]3CCCN[C@]23CC1

bond: length (Å)
C1-C2: 1.524
C2-C3: 1.528
C3-C4: 1.524
C4-C5: 1.529
C5-C6: 1.518
C6-C7: 1.528
C7-C8: 1.526
C8-C9: 1.520
C9-C10: 1.542
C10-N11: 1.467
N11-C12: 1.468
C12-C13: 1.538
C13-C14: 1.530
C14-C1: 1.523
C12-C4: 1.556
C12-C7: 1.573

angle: value (degrees)
C2-C1-C14: 114.5
C1-C2-C3: 112.6
C2-C3-C4: 116.6
C3-C4-C5: 111.6
C3-C4-C12: 118.9
C5-C4-C12: 105.1
C4-C5-C6: 103.5
C5-C6-C7: 103.3
C6-C7-C8: 113.6
C6-C7-C12: 106.0
C8-C7-C12: 112.3
C7-C8-C9: 110.6
C8-C9-C10: 109.6
C9-C10-N11: 114.7

C1CC[C@H]2CC[C@H]3CCCN[C@H]3C[C@H]2SC1

bond: length (Å)
C1-C2: 1.523
C2-C3: 1.532
C3-C4: 1.532
C4-C5: 1.534
C5-C6: 1.540
C6-C7: 1.526
C7-C8: 1.533
C8-C9: 1.525
C9-C10: 1.519
C10-N11: 1.458
N11-C12: 1.460
C12-C13: 1.526
C13-C14: 1.534
C14-S15: 1.824
S15-C16: 1.821
C16-C1: 1.520
C14-C4: 1.577
C12-C7: 1.527

angle: value (degrees)
C2-C1-C16: 115.3
C1-C2-C3: 116.0
C2-C3-C4: 115.3
C3-C4-C5: 109.2
C3-C4-C14: 114.1
C5-C4-C14: 112.5
C4-C5-C6: 115.3
C5-C6-C7: 115.6
C6-C7-C8: 112.0
C6-C7-C12: 113.5
C8-C7-C12: 109.3
C7-C8-C9: 112.5
C8-C9-C10: 109.8
C9-C10-N11: 108.9

C1CC[C@H]2CC[C@H]3CCCN[C@H]3C[C@@H]2SC1

bond: length (Å)
C1-C2: 1.527
C2-C3: 1.546
C3-C4: 1.528
C4-C5: 1.531
C5-C6: 1.530
C6-C7: 1.534
C7-C8: 1.534
C8-C9: 1.526
C9-C10: 1.526
C10-N11: 1.460
N11-C12: 1.463
C12-C13: 1.530
C13-C14: 1.531
C14-S15: 1.817
S15-C16: 1.807
C16-C1: 1.525
C14-C4: 1.552
C12-C7: 1.546

angle: value (degrees)
C2-C1-C16: 115.7
C1-C2-C3: 116.5
C2-C3-C4: 115.8
C3-C4-C5: 109.5
C3-C4-C14: 114.4
C5-C4-C14: 110.8
C4-C5-C6: 115.6
C5-C6-C7: 115.6
C6-C7-C8: 110.7
C6-C7-C12: 113.4
C8-C7-C12: 107.3
C7-C8-C9: 111.2
C8-C9-C10: 110.0
C9-C10-N11: 114.3